Computed bond lengths and angles (isolated molecules, atoms numbered as in the SMILES, hydrogens last):

CC#CC[C@@H](F)C#N:

{"bond": "C1-C2", "length_angstrom": 1.459}
{"bond": "C2#C3", "length_angstrom": 1.205}
{"bond": "C3-C4", "length_angstrom": 1.459}
{"bond": "C4-C5", "length_angstrom": 1.524}
{"bond": "C5-F6", "length_angstrom": 1.378}
{"bond": "C5-C7", "length_angstrom": 1.472}
{"bond": "C7#N8", "length_angstrom": 1.155}

{"angle": "C1-C2-C3", "value_degrees": 179.2}
{"angle": "C2-C3-C4", "value_degrees": 177.0}
{"angle": "C3-C4-C5", "value_degrees": 110.8}
{"angle": "C4-C5-F6", "value_degrees": 109.1}
{"angle": "C4-C5-C7", "value_degrees": 111.9}
{"angle": "F6-C5-C7", "value_degrees": 108.6}
{"angle": "C5-C7-N8", "value_degrees": 179.5}

CN[C@@]12CC[C@@H](CCP(C)C)N(C(C)=O)[C@@H]1C[C@@H](F)C2:

{"bond": "C1-N2", "length_angstrom": 1.456}
{"bond": "N2-C3", "length_angstrom": 1.463}
{"bond": "C3-C4", "length_angstrom": 1.525}
{"bond": "C4-C5", "length_angstrom": 1.520}
{"bond": "C5-C6", "length_angstrom": 1.526}
{"bond": "C6-C7", "length_angstrom": 1.534}
{"bond": "C7-C8", "length_angstrom": 1.525}
{"bond": "C8-P9", "length_angstrom": 1.844}
{"bond": "P9-C10", "length_angstrom": 1.837}
{"bond": "P9-C11", "length_angstrom": 1.837}
{"bond": "C6-N12", "length_angstrom": 1.476}
{"bond": "N12-C13", "length_angstrom": 1.372}
{"bond": "C13-C14", "length_angstrom": 1.513}
{"bond": "C13=O15", "length_angstrom": 1.223}
{"bond": "N12-C16", "length_angstrom": 1.459}
{"bond": "C16-C17", "length_angstrom": 1.539}
{"bond": "C17-C18", "length_angstrom": 1.510}
{"bond": "C18-F19", "length_angstrom": 1.405}
{"bond": "C18-C20", "length_angstrom": 1.512}
{"bond": "C16-C3", "length_angstrom": 1.572}
{"bond": "C20-C3", "length_angstrom": 1.544}

{"angle": "C1-N2-C3", "value_degrees": 116.0}
{"angle": "N2-C3-C4", "value_degrees": 109.8}
{"angle": "N2-C3-C16", "value_degrees": 113.4}
{"angle": "N2-C3-C20", "value_degrees": 107.7}
{"angle": "C4-C3-C16", "value_degrees": 111.4}
{"angle": "C4-C3-C20", "value_degrees": 110.4}
{"angle": "C16-C3-C20", "value_degrees": 103.8}
{"angle": "C3-C4-C5", "value_degrees": 110.4}
{"angle": "C4-C5-C6", "value_degrees": 110.8}
{"angle": "C5-C6-C7", "value_degrees": 110.9}
{"angle": "C5-C6-N12", "value_degrees": 110.1}
{"angle": "C7-C6-N12", "value_degrees": 110.3}
{"angle": "C6-C7-C8", "value_degrees": 112.3}
{"angle": "C7-C8-P9", "value_degrees": 112.0}

CN[C@@]12CC[C@@H](CCP(C)C)N(C(C)=O)[C@@H]1C[C@H](F)C2:

{"bond": "C1-N2", "length_angstrom": 1.453}
{"bond": "N2-C3", "length_angstrom": 1.462}
{"bond": "C3-C4", "length_angstrom": 1.548}
{"bond": "C4-C5", "length_angstrom": 1.523}
{"bond": "C5-C6", "length_angstrom": 1.521}
{"bond": "C6-C7", "length_angstrom": 1.532}
{"bond": "C7-C8", "length_angstrom": 1.529}
{"bond": "C8-P9", "length_angstrom": 1.851}
{"bond": "P9-C10", "length_angstrom": 1.837}
{"bond": "P9-C11", "length_angstrom": 1.834}
{"bond": "C6-N12", "length_angstrom": 1.473}
{"bond": "N12-C13", "length_angstrom": 1.364}
{"bond": "C13-C14", "length_angstrom": 1.513}
{"bond": "C13=O15", "length_angstrom": 1.225}
{"bond": "N12-C16", "length_angstrom": 1.453}
{"bond": "C16-C17", "length_angstrom": 1.548}
{"bond": "C17-C18", "length_angstrom": 1.530}
{"bond": "C18-F19", "length_angstrom": 1.400}
{"bond": "C18-C20", "length_angstrom": 1.516}
{"bond": "C16-C3", "length_angstrom": 1.554}
{"bond": "C20-C3", "length_angstrom": 1.533}

{"angle": "C1-N2-C3", "value_degrees": 118.7}
{"angle": "N2-C3-C4", "value_degrees": 106.9}
{"angle": "N2-C3-C16", "value_degrees": 115.2}
{"angle": "N2-C3-C20", "value_degrees": 111.0}
{"angle": "C4-C3-C16", "value_degrees": 111.6}
{"angle": "C4-C3-C20", "value_degrees": 111.5}
{"angle": "C16-C3-C20", "value_degrees": 100.8}
{"angle": "C3-C4-C5", "value_degrees": 113.6}
{"angle": "C4-C5-C6", "value_degrees": 112.1}
{"angle": "C5-C6-C7", "value_degrees": 113.4}
{"angle": "C5-C6-N12", "value_degrees": 109.7}
{"angle": "C7-C6-N12", "value_degrees": 109.8}
{"angle": "C6-C7-C8", "value_degrees": 114.4}
{"angle": "C7-C8-P9", "value_degrees": 113.9}

C#C[C@@H](/C=C\c1ccc(OC)cc1)OC=C:

{"bond": "C1#C2", "length_angstrom": 1.205}
{"bond": "C2-C3", "length_angstrom": 1.464}
{"bond": "C3-C4", "length_angstrom": 1.504}
{"bond": "C4=C5", "length_angstrom": 1.337}
{"bond": "C5-C6", "length_angstrom": 1.469}
{"bond": "C6:C7", "length_angstrom": 1.393}
{"bond": "C7:C8", "length_angstrom": 1.394}
{"bond": "C8:C9", "length_angstrom": 1.391}
{"bond": "C9-O10", "length_angstrom": 1.357}
{"bond": "O10-C11", "length_angstrom": 1.415}
{"bond": "C9:C12", "length_angstrom": 1.398}
{"bond": "C12:C13", "length_angstrom": 1.381}
{"bond": "C3-O14", "length_angstrom": 1.428}
{"bond": "O14-C15", "length_angstrom": 1.359}
{"bond": "C15=C16", "length_angstrom": 1.333}
{"bond": "C13:C6", "length_angstrom": 1.403}

{"angle": "C1-C2-C3", "value_degrees": 177.6}
{"angle": "C2-C3-C4", "value_degrees": 111.2}
{"angle": "C2-C3-O14", "value_degrees": 107.2}
{"angle": "C4-C3-O14", "value_degrees": 110.0}
{"angle": "C3-C4-C5", "value_degrees": 126.1}
{"angle": "C4-C5-C6", "value_degrees": 126.7}
{"angle": "C5-C6-C7", "value_degrees": 122.8}
{"angle": "C5-C6-C13", "value_degrees": 119.4}
{"angle": "C7-C6-C13", "value_degrees": 117.9}
{"angle": "C6-C7-C8", "value_degrees": 121.5}
{"angle": "C7-C8-C9", "value_degrees": 119.6}
{"angle": "C8-C9-O10", "value_degrees": 124.5}
{"angle": "C8-C9-C12", "value_degrees": 119.7}
{"angle": "O10-C9-C12", "value_degrees": 115.7}

CC(C)C[C@@H](C)[C@@]1(P(C)C)C[C@]1(S)CCCn1ncnn1:

{"bond": "C1-C2", "length_angstrom": 1.524}
{"bond": "C2-C3", "length_angstrom": 1.525}
{"bond": "C2-C4", "length_angstrom": 1.531}
{"bond": "C4-C5", "length_angstrom": 1.534}
{"bond": "C5-C6", "length_angstrom": 1.528}
{"bond": "C5-C7", "length_angstrom": 1.540}
{"bond": "C7-P8", "length_angstrom": 1.856}
{"bond": "P8-C9", "length_angstrom": 1.835}
{"bond": "P8-C10", "length_angstrom": 1.837}
{"bond": "C7-C11", "length_angstrom": 1.518}
{"bond": "C11-C12", "length_angstrom": 1.504}
{"bond": "C12-S13", "length_angstrom": 1.799}
{"bond": "C12-C14", "length_angstrom": 1.519}
{"bond": "C14-C15", "length_angstrom": 1.526}
{"bond": "C15-C16", "length_angstrom": 1.520}
{"bond": "C16-N17", "length_angstrom": 1.456}
{"bond": "N17:N18", "length_angstrom": 1.322}
{"bond": "N18:C19", "length_angstrom": 1.327}
{"bond": "C19:N20", "length_angstrom": 1.345}
{"bond": "N20:N21", "length_angstrom": 1.313}
{"bond": "C12-C7", "length_angstrom": 1.540}
{"bond": "N21:N17", "length_angstrom": 1.320}

{"angle": "C1-C2-C3", "value_degrees": 110.0}
{"angle": "C1-C2-C4", "value_degrees": 113.1}
{"angle": "C3-C2-C4", "value_degrees": 109.2}
{"angle": "C2-C4-C5", "value_degrees": 115.9}
{"angle": "C4-C5-C6", "value_degrees": 112.2}
{"angle": "C4-C5-C7", "value_degrees": 112.0}
{"angle": "C6-C5-C7", "value_degrees": 115.0}
{"angle": "C5-C7-P8", "value_degrees": 116.1}
{"angle": "C5-C7-C11", "value_degrees": 121.8}
{"angle": "C5-C7-C12", "value_degrees": 123.8}
{"angle": "P8-C7-C11", "value_degrees": 108.0}
{"angle": "P8-C7-C12", "value_degrees": 115.0}
{"angle": "C11-C7-C12", "value_degrees": 58.9}
{"angle": "C7-P8-C9", "value_degrees": 99.3}

CC(C)C[C@@H](C)[C@]1(P(C)C)C[C@@]1(S)CCCn1ncnn1:

{"bond": "C1-C2", "length_angstrom": 1.524}
{"bond": "C2-C3", "length_angstrom": 1.525}
{"bond": "C2-C4", "length_angstrom": 1.531}
{"bond": "C4-C5", "length_angstrom": 1.532}
{"bond": "C5-C6", "length_angstrom": 1.530}
{"bond": "C5-C7", "length_angstrom": 1.539}
{"bond": "C7-P8", "length_angstrom": 1.856}
{"bond": "P8-C9", "length_angstrom": 1.837}
{"bond": "P8-C10", "length_angstrom": 1.837}
{"bond": "C7-C11", "length_angstrom": 1.520}
{"bond": "C11-C12", "length_angstrom": 1.497}
{"bond": "C12-S13", "length_angstrom": 1.804}
{"bond": "C12-C14", "length_angstrom": 1.514}
{"bond": "C14-C15", "length_angstrom": 1.523}
{"bond": "C15-C16", "length_angstrom": 1.520}
{"bond": "C16-N17", "length_angstrom": 1.454}
{"bond": "N17:N18", "length_angstrom": 1.323}
{"bond": "N18:C19", "length_angstrom": 1.326}
{"bond": "C19:N20", "length_angstrom": 1.346}
{"bond": "N20:N21", "length_angstrom": 1.313}
{"bond": "C12-C7", "length_angstrom": 1.536}
{"bond": "N21:N17", "length_angstrom": 1.319}

{"angle": "C1-C2-C3", "value_degrees": 110.0}
{"angle": "C1-C2-C4", "value_degrees": 110.5}
{"angle": "C3-C2-C4", "value_degrees": 111.3}
{"angle": "C2-C4-C5", "value_degrees": 114.3}
{"angle": "C4-C5-C6", "value_degrees": 111.2}
{"angle": "C4-C5-C7", "value_degrees": 115.5}
{"angle": "C6-C5-C7", "value_degrees": 112.0}
{"angle": "C5-C7-P8", "value_degrees": 116.1}
{"angle": "C5-C7-C11", "value_degrees": 122.0}
{"angle": "C5-C7-C12", "value_degrees": 122.9}
{"angle": "P8-C7-C11", "value_degrees": 109.5}
{"angle": "P8-C7-C12", "value_degrees": 114.8}
{"angle": "C11-C7-C12", "value_degrees": 58.7}
{"angle": "C7-P8-C9", "value_degrees": 104.8}